## Deprotonation enthalpies of CC(C)CS(N)(=O)=O (calculated, gas phase, 298.15 K, ±0.5 kcal/mol)

ion formed: atom; deprotonation enthalpy (kcal/mol)
- CC(C)CS([NH-])(=O)=O: N; 345.3
- CC(C)[CH-]S(N)(=O)=O: C; 368.7